**Isomers (calculated, gas phase, 298.15 K)**

C11H20ClN (±1 kJ/mol)

isomer                                 relative enthalpy (kJ/mol)
C=C[C@@]1(Cl)C[C@@H](C)CCC[C@H](N)C1   0.0
C=C[C@@]1(Cl)C[C@@H](C)CCC[C@@H](N)C1  1.6
C=C[C@@]1(Cl)C[C@H](C)CCC[C@@H](N)C1   6.1
C=C[C@@]1(Cl)C[C@H](C)CCC[C@H](N)C1    10.0

C6H10BrNO2S (±0.9 kJ/mol)

isomer                         relative enthalpy (kJ/mol)
O/N=C/[C@@H]1OCCC[C@@H](Br)S1  0.0
O/N=C\[C@@H]1OCCC[C@@H](Br)S1  2.9
O/N=C\[C@@H]1OCCC[C@H](Br)S1   7.1
O/N=C/[C@@H]1OCCC[C@H](Br)S1   7.3

C13H16O2 (±1 kJ/mol)

isomer                       relative enthalpy (kJ/mol)
CC(=O)O/C=C\c1cccc(C(C)C)c1  0.0
CC(=O)O/C=C/c1cccc(C(C)C)c1  0.8

C15H14F3N3O2S (±4 kJ/mol)

isomer                                              relative enthalpy (kJ/mol)
NCc1ncccc1CSc1c(OC(F)(F)F)cccc1C(N)=O               0.0
CCSc1ccnc(C(=O)N[C@@H](Oc2cccnc2)C(F)(F)F)c1        28.6
O=S(=O)(Nc1cc2c(cn1)CCN(C(F)(F)F)C2)c1ccccc1        33.6
CC(=O)c1c(OC(F)(F)F)nsc1/C=C/[C@@H]1CCc2c[nH]nc2C1  121.1
C=C(C)c1cccc(/C=N/O[C@@H](C)c2cnns2)c1OC(F)(F)F     344.4

C6H12NO3PS (±0.9 kJ/mol)

isomer                       relative enthalpy (kJ/mol)
CP(C)/C=N\OC(=O)C[S@@](C)=O  0.0
CP(C)/C=N/OC(=O)C[S@@](C)=O  2.7

C10H18OSi (±0.9 kJ/mol)

isomer                      relative enthalpy (kJ/mol)
C=CC/C=C/C(=O)C[Si](C)(C)C  0.0
C=CC/C=C\C(=O)C[Si](C)(C)C  7.4